Calculated bond strengths (isolated molecules, 298.15 K, some bonds left out, from a machine-learned potential, ±0.019 eV):

**O=P(O)(O)CC1CCC1**

| bond | radicals formed | bond dissociation enthalpy (eV) |
| --- | --- | --- |
| C-C | [CH2]P(=O)(O)O + [CH]1CCC1 | 3.961 |
| C-P | O=[P](O)O + [CH2]C1CCC1 | 3.983 |
| C-H | O=P(O)(O)C[C]1CCC1 + [H] (hydrogen atom) | 4.233 |
| C-H | O=P(O)(O)[CH]C1CCC1 + [H] (hydrogen atom) | 4.290 |
| C-H | O=P(O)(O)CC1C[CH]C1 + [H] (hydrogen atom) | 4.346 |
| C-H | O=P(O)(O)CC1[CH]CC1 + [H] (hydrogen atom) | 4.363 |
| O-H | [O]P(=O)(O)CC1CCC1 + [H] (hydrogen atom) | 4.965 |
| O-P | O=[P](O)CC1CCC1 + [OH] (hydroxyl radical) | 5.250 |

**OCCNCCl**

| bond | radicals formed | bond dissociation enthalpy (eV) |
| --- | --- | --- |
| C-Cl | [CH2]NCCO + [Cl] (chlorine atom) | 3.531 |
| C-C | [CH2]O + [CH2]NCCl | 3.574 |
| C-N | [NH]CCO + [CH2]Cl | 3.727 |
| C-N | [CH2]CO + [NH]CCl | 3.841 |
| C-H | OC[CH]NCCl + [H] (hydrogen atom) | 4.036 |
| C-H | O[CH]CNCCl + [H] (hydrogen atom) | 4.078 |
| C-O | [OH] (hydroxyl radical) + [CH2]CNCCl | 4.140 |
| C-H | OCCN[CH]Cl + [H] (hydrogen atom) | 4.189 |
| N-H | OCC[N]CCl + [H] (hydrogen atom) | 4.299 |
| O-H | [O]CCNCCl + [H] (hydrogen atom) | 4.656 |

**CCC=CC=NCl**

| bond | radicals formed | bond dissociation enthalpy (eV) |
| --- | --- | --- |
| Cl-N | CCC=CC=[N] + [Cl] (chlorine atom) | 2.427 |
| C-C | [CH3] (methyl radical) + [CH2]C=CC=NCl | 3.077 |
| C-H | C[CH]C=CC=NCl + [H] (hydrogen atom) | 3.453 |
| C-H | [CH2]CC=CC=NCl + [H] (hydrogen atom) | 4.421 |
| C-C | [CH2]C (ethyl radical) + [CH]=CC=NCl | 4.443 |
| C-H | CCC=[C]C=NCl + [H] (hydrogen atom) | 4.511 |
| C-H | CC[C]=CC=NCl + [H] (hydrogen atom) | 4.715 |

**CC=C=CCCl**

| bond | radicals formed | bond dissociation enthalpy (eV) |
| --- | --- | --- |
| C-Cl | [CH2]C=C=CC + [Cl] (chlorine atom) | 3.093 |
| C-C | [CH]=C=CC + [CH2]Cl | 3.349 |
| C-C | [CH3] (methyl radical) + [CH]=C=CCCl | 3.465 |
| C-H | CC=C=C[CH]Cl + [H] (hydrogen atom) | 3.758 |
| C-H | C[C]=C=CCCl + [H] (hydrogen atom) | 3.766 |
| C-H | [CH2]C=C=CCCl + [H] (hydrogen atom) | 3.870 |
| C-H | CC=C=[C]CCl + [H] (hydrogen atom) | 3.902 |